# Calculated conformers (isolated molecules, atoms numbered as in the SMILES, hydrogens last, ±0.1 kcal/mol)

## F[C@@H]1COC[C@H]2NCNC[C@H]12

conformer  shape                                                                                                  relative energy (kcal/mol)
1          F1 on C2 axial; N7 on C6 equatorial; C10 on C11 equatorial; C5 on C6 equatorial; C2 on C11 equatorial  0.00
2          differs in other angles                                                                                4.72

## CP(C)[C@@H]1CC[C@@H](C#Cc2ncn[nH]2)CN1

conformer  shape                                                       relative energy (kcal/mol)
1          C1-P2-C4-C5 -62°; P2 on C4 equatorial; C8 on C7 equatorial  0.00
2          C1-P2-C4-C5 -62°; P2 on C4 equatorial; C8 on C7 equatorial  0.10
3          C1-P2-C4-C5 173°; P2 on C4 equatorial; C8 on C7 equatorial  0.22
4          C1-P2-C4-C5 -166°; P2 on C4 axial; C8 on C7 axial           0.70
5          C1-P2-C4-C5 81°; P2 on C4 equatorial; C8 on C7 equatorial   0.86

## OCC/C=C(/c1ccc(C(F)(F)F)cc1)C1CC1

conformer  shape                                                                                         relative energy (kcal/mol)
1          H19-O1-C2-C3 -59°; O1-C2-C3-C4 62°; C2-C3-C4-C5 -103°; C4-C5-C6-C7 37°; C8-C9-C10-F11 104°    0.00
2          H19-O1-C2-C3 -58°; O1-C2-C3-C4 62°; C2-C3-C4-C5 -103°; C4-C5-C6-C7 -140°; C8-C9-C10-F11 79°   0.05
3          H19-O1-C2-C3 178°; O1-C2-C3-C4 -64°; C2-C3-C4-C5 123°; C4-C5-C6-C7 35°; C8-C9-C10-F11 -144°   0.70
4          H19-O1-C2-C3 176°; O1-C2-C3-C4 -67°; C2-C3-C4-C5 100°; C4-C5-C6-C7 141°; C8-C9-C10-F11 -165°  1.05
5          H19-O1-C2-C3 180°; O1-C2-C3-C4 177°; C2-C3-C4-C5 103°; C4-C5-C6-C7 143°; C8-C9-C10-F11 -47°   1.35